**Bond dissociation enthalpies, calculated (gas phase, 298.15 K, from a machine-learned potential, ±0.5 kcal/mol)**

C=CC(C(=O)O)S(C)=O:

bond: radicals formed, bond dissociation enthalpy (kcal/mol)
- C-S: C=C[CH]C(=O)O + C[S]=O, 36.0
- C-S: C=CC([S]=O)C(=O)O + [CH3] (methyl radical), 58.7
- C-C: C=C[CH]S(C)=O + O=[C]O, 78.1
- C-H: C=C[C](C(=O)O)S(C)=O + [H] (hydrogen atom), 84.1
- C-C: [CH]=C (vinyl radical) + CS(=O)[CH]C(=O)O, 97.6
- C-H: [CH2]S(=O)C(C=C)C(=O)O + [H] (hydrogen atom), 102.4
- C-H: C=[C]C(C(=O)O)S(C)=O + [H] (hydrogen atom), 109.4
- C-H: [CH]=CC(C(=O)O)S(C)=O + [H] (hydrogen atom), 111.5
- C-O: C=CC([C]=O)S(C)=O + [OH] (hydroxyl radical), 112.4
- O-H: C=CC(C([O])=O)S(C)=O + [H] (hydrogen atom), 114.1

C=CC1CC(C)OC1=O:

- C-H: C=C[C]1CC(C)OC1=O + [H] (hydrogen atom), 80.0
- C-C: C=CC1C[CH]OC1=O + [CH3] (methyl radical), 90.4
- C-C: [CH]=C (vinyl radical) + CC1C[CH]C(=O)O1, 95.3
- C-H: C=CC1C[C](C)OC1=O + [H] (hydrogen atom), 96.0
- C-H: C=CC1[CH]C(C)OC1=O + [H] (hydrogen atom), 100.1
- C-H: [CH2]C1CC(C=C)C(=O)O1 + [H] (hydrogen atom), 103.1
- C-H: C=[C]C1CC(C)OC1=O + [H] (hydrogen atom), 108.6
- C-H: [CH]=CC1CC(C)OC1=O + [H] (hydrogen atom), 111.0

C=C=CCC(=C)C:

- C-C: [CH]=C=C + [CH2]C(=C)C, 66.5
- C-H: C=C=C[CH]C(=C)C + [H] (hydrogen atom), 79.7
- C-C: [CH2]C=C=C + C=[C]C, 85.8
- C-H: C=C=[C]CC(=C)C + [H] (hydrogen atom), 88.2
- C-H: [CH2]C(=C)CC=C=C + [H] (hydrogen atom), 89.0
- C-H: [CH]=C=CCC(=C)C + [H] (hydrogen atom), 90.0
- C-C: C=[C]CC=C=C + [CH3] (methyl radical), 99.7
- C-H: [CH]=C(C)CC=C=C + [H] (hydrogen atom), 112.1

CC(=O)C=CC(F)F:

- C-H: CC(=O)C=C[C](F)F + [H] (hydrogen atom), 85.0
- C-C: [CH3] (methyl radical) + O=[C]C=CC(F)F, 85.7
- C-C: C[C]=O (acetyl radical) + [CH]=CC(F)F, 95.3
- C-H: [CH2]C(=O)C=CC(F)F + [H] (hydrogen atom), 96.2
- C-F: CC(=O)C=C[CH]F + [F] (fluorine atom), 100.3
- C-C: [CH]=CC(C)=O + F[CH]F, 103.4
- C-H: CC(=O)[C]=CC(F)F + [H] (hydrogen atom), 111.7
- C-H: CC(=O)C=[C]C(F)F + [H] (hydrogen atom), 111.9

O=[N+]([O-])C=CC1CCC1:

- C-N: O=[N+][O-] + [CH]=CC1CCC1, 72.7
- C-H: O=[N+]([O-])C=C[C]1CCC1 + [H] (hydrogen atom), 82.3
- C-H: O=[N+]([O-])C=CC1C[CH]C1 + [H] (hydrogen atom), 100.5
- C-H: O=[N+]([O-])C=CC1[CH]CC1 + [H] (hydrogen atom), 100.9
- C-C: [CH]=C[N+](=O)[O-] + [CH]1CCC1, 106.3
- C-H: O=[N+]([O-])C=[C]C1CCC1 + [H] (hydrogen atom), 109.0
- C-H: O=[N+]([O-])[C]=CC1CCC1 + [H] (hydrogen atom), 116.9

C=CCCC(C)C:

- C-C: [CH2]C=C (allyl radical) + [CH2]C(C)C, 74.5
- C-H: C=C[CH]CC(C)C + [H] (hydrogen atom), 85.0
- C-C: [CH2]CC=C + C[CH]C (isopropyl radical), 87.6
- C-C: C=CCC[CH]C + [CH3] (methyl radical), 88.1
- C-H: C=CCC[C](C)C + [H] (hydrogen atom), 96.7
- C-H: C=CC[CH]C(C)C + [H] (hydrogen atom), 99.4
- C-C: [CH]=C (vinyl radical) + [CH2]CC(C)C, 100.3
- C-H: [CH2]C(C)CCC=C + [H] (hydrogen atom), 101.6
- C-H: C=[C]CCC(C)C + [H] (hydrogen atom), 107.6
- C-H: [CH]=CCCC(C)C + [H] (hydrogen atom), 111.1